Computed molecules in contact (gas phase, best geometry found, against the relaxed molecules far apart, ±0.1 kcal/mol)

| pair | binding energy (kcal/mol) | closest contact |
| --- | --- | --- |
| CCl with [H][H] | 0.7 | H···H 2.56 Å |
| C1CCCC1 with C1CCCC1 | 2.7 | H···H 2.35 Å |
| C=NCF with Fc1ccccc1 | 2.8 | H···C 2.79 Å |
| NC(=O)C1CC1 with C=C | 3.0 | H···C 2.51 Å |
| C=CC/C=C/C with Cl | 4.3 | C···H 2.39 Å |
| CC(=O)[C@@H]1CO1 with N | 4.5 | O···H 2.51 Å |
| C[P@@H]O with c1cc[nH]c1 | 6.1 | O···H 2.01 Å |
| CCOC(C)=O with CCO | 6.7 | O···H 1.93 Å |
| CC(C)[C@@H](C)Cl with NC=O | 6.8 | H···O 2.33 Å |
| CC(C)=O with CNC(C)=O | 7.2 | H···H 2.60 Å |
| Nc1cc[nH]n1 with COC=O | 8.1 | H···O 1.94 Å |
| C#C[C@@H](O)C=C with CC(=O)O | 10.0 | O···H 1.80 Å |